Computed heats of reaction (isolated molecules, 298.15 K, machine-learned potential, ±0.6 kcal/mol)

| reaction | type | heat of reaction (kcal/mol) | Gibbs energy of reaction (kcal/mol) |
| --- | --- | --- | --- |
| Cc1ncoc1N(C)C + ClCl (chlorine) ⇌ Cc1ncoc1N(C)CCl + Cl (hydrogen chloride) | chlorination of a saturated carbon | -33.3 | -32.9 |
| Cc1nnc(C#N)s1 + ClCl (chlorine) ⇌ N#Cc1nnc(CCl)s1 + Cl (hydrogen chloride) | chlorination of a saturated carbon | -23.5 | -22.8 |
| Cc1nnc(C)[nH]1 + ClCl (chlorine) ⇌ Cc1nnc(CCl)[nH]1 + Cl (hydrogen chloride) | chlorination of a saturated carbon | -25.9 | -25.8 |
| Cc1nnc(F)s1 + ClCl (chlorine) ⇌ Fc1nnc(CCl)s1 + Cl (hydrogen chloride) | chlorination of a saturated carbon | -24.2 | -23.6 |
| Cc1nnc(OC#N)o1 + O (water) ⇌ Cc1nnc(OC(N)=O)o1 | addition of water to the C≡N bond | -46.4 | -34.9 |
| Cc1nnc[nH]1 + ClCl (chlorine) ⇌ ClCc1nnc[nH]1 + Cl (hydrogen chloride) | chlorination of a saturated carbon | -25.6 | -25.1 |
| Cc1nnccc1CN + C (methane) ⇌ CN (methylamine) + Cc1ccnnc1C | exchange of groups with methane | 3.0 | 0.9 |